# Computed reaction energies (isolated molecules, 298.15 K, machine-learned potential, ±3 kJ/mol)

{"reaction": "COCN=CCCc1ccccc1 + C -> C=NCOC + CCCc1ccccc1", "heat_of_reaction_kj_per_mol": 35, "delta_g_kj_per_mol": 23}
{"reaction": "CC1(C2CC2)OCCO1 + ClCl -> CC1(C2CC2Cl)OCCO1 + Cl", "heat_of_reaction_kj_per_mol": -120, "delta_g_kj_per_mol": -118}
{"reaction": "CN(C)CN(C)[N+](=O)[O-] + ClCl -> CN(C)CN(CCl)[N+](=O)[O-] + Cl", "heat_of_reaction_kj_per_mol": -122, "delta_g_kj_per_mol": -118}